Bond strengths, calculated (gas phase, 298.15 K, from a machine-learned potential, ±2 kJ/mol)

CSc1cnc(-c2ccccc2)cn1:

bond	radicals formed	bond dissociation enthalpy (kJ/mol)
C-S	methyl radical ([CH3]) + [S]c1cnc(-c2ccccc2)cn1	302
C-S	C[S] + [c]1cnc(-c2ccccc2)cn1	355
C-C	CSc1cn[c]cn1 + phenyl radical ([c]1ccccc1)	484
C-H	[CH2]Sc1cnc(-c2ccccc2)cn1 + hydrogen atom ([H])	396
C-H	CSc1[c]nc(-c2ccccc2)cn1 + hydrogen atom ([H])	446
C-H	CSc1cnc(-c2[c]cccc2)cn1 + hydrogen atom ([H])	466
C-H	CSc1cnc(-c2c[c]ccc2)cn1 + hydrogen atom ([H])	471
C-H	CSc1cnc(-c2cc[c]cc2)cn1 + hydrogen atom ([H])	472
C-H	CSc1cnc(-c2ccccc2)[c]n1 + hydrogen atom ([H])	443

CC(=O)Oc1cccc(CCC(C)C)c1:

bond	radicals formed	bond dissociation enthalpy (kJ/mol)
C-C	methyl radical ([CH3]) + CC(C)CCc1cccc(O[C]=O)c1	389
C-O	acetyl radical (C[C]=O) + CC(C)CCc1cccc([O])c1	318
C-O	CC([O])=O + CC(C)CCc1c[c]ccc1	419
C-C	CC(=O)Oc1c[c]ccc1 + [CH2]CC(C)C	433
C-C	[CH2]c1cccc(OC(C)=O)c1 + [CH2]C(C)C	325
C-C	[CH2]Cc1cccc(OC(C)=O)c1 + isopropyl radical (C[CH]C)	369
C-C	C[CH]CCc1cccc(OC(C)=O)c1 + methyl radical ([CH3])	371
C-H	[CH2]C(=O)Oc1cccc(CCC(C)C)c1 + hydrogen atom ([H])	412
C-H	CC(=O)Oc1[c]ccc(CCC(C)C)c1 + hydrogen atom ([H])	479
C-H	CC(=O)Oc1c[c]cc(CCC(C)C)c1 + hydrogen atom ([H])	471
C-H	CC(=O)Oc1cc[c]c(CCC(C)C)c1 + hydrogen atom ([H])	473
C-H	CC(=O)Oc1cccc([CH]CC(C)C)c1 + hydrogen atom ([H])	367
C-H	CC(=O)Oc1cccc(C[CH]C(C)C)c1 + hydrogen atom ([H])	415
C-H	C[C](C)CCc1cccc(OC(C)=O)c1 + hydrogen atom ([H])	404
C-H	[CH2]C(C)CCc1cccc(OC(C)=O)c1 + hydrogen atom ([H])	426
C-H	CC(=O)Oc1[c]c(CCC(C)C)ccc1 + hydrogen atom ([H])	474

CC(C)CC(=O)C=CCCl:

bond	radicals formed	bond dissociation enthalpy (kJ/mol)
C-C	methyl radical ([CH3]) + C[CH]CC(=O)C=CCCl	370
C-C	isopropyl radical (C[CH]C) + [CH2]C(=O)C=CCCl	343
C-C	[CH2]C(C)C + O=[C]C=CCCl	353
C-C	CC(C)C[C]=O + [CH]=CCCl	403
C-C	[CH]=CC(=O)CC(C)C + [CH2]Cl	414
C-Cl	[CH2]C=CC(=O)CC(C)C + chlorine atom ([Cl])	277
C-H	[CH2]C(C)CC(=O)C=CCCl + hydrogen atom ([H])	426
C-H	C[C](C)CC(=O)C=CCCl + hydrogen atom ([H])	405
C-H	CC(C)[CH]C(=O)C=CCCl + hydrogen atom ([H])	382
C-H	CC(C)CC(=O)[C]=CCCl + hydrogen atom ([H])	459
C-H	CC(C)CC(=O)C=[C]CCl + hydrogen atom ([H])	452
C-H	CC(C)CC(=O)C=C[CH]Cl + hydrogen atom ([H])	338

CC#CC1CC1C(F)(F)F:

bond	radicals formed	bond dissociation enthalpy (kJ/mol)
C-C	methyl radical ([CH3]) + [C]#CC1CC1C(F)(F)F	524
C-C	[C]#CC + FC(F)(F)C1[CH]C1	560
C-C	CC#CC1[CH]C1 + F[C](F)F	458
C-F	CC#CC1CC1[C](F)F + fluorine atom ([F])	527
C-H	[CH2]C#CC1CC1C(F)(F)F + hydrogen atom ([H])	379
C-H	CC#C[C]1CC1C(F)(F)F + hydrogen atom ([H])	417
C-H	CC#CC1[CH]C1C(F)(F)F + hydrogen atom ([H])	463
C-H	CC#CC1C[C]1C(F)(F)F + hydrogen atom ([H])	465

CCNC(=O)c1cccc(C(N)=O)c1:

bond	radicals formed	bond dissociation enthalpy (kJ/mol)
C-C	methyl radical ([CH3]) + [CH2]NC(=O)c1cccc(C(N)=O)c1	348
C-N	ethyl radical ([CH2]C) + [NH]C(=O)c1cccc(C(N)=O)c1	397
C-N	CC[NH] + NC(=O)c1cccc([C]=O)c1	406
C-C	CCN[C]=O + NC(=O)c1c[c]ccc1	426
C-C	CCNC(=O)c1c[c]ccc1 + N[C]=O	423
C-N	CCNC(=O)c1cccc([C]=O)c1 + amino radical ([NH2])	413
C-H	[CH2]CNC(=O)c1cccc(C(N)=O)c1 + hydrogen atom ([H])	429
C-H	C[CH]NC(=O)c1cccc(C(N)=O)c1 + hydrogen atom ([H])	386
N-H	CC[N]C(=O)c1cccc(C(N)=O)c1 + hydrogen atom ([H])	445
C-H	CCNC(=O)c1[c]ccc(C(N)=O)c1 + hydrogen atom ([H])	464
C-H	CCNC(=O)c1c[c]cc(C(N)=O)c1 + hydrogen atom ([H])	473
C-H	CCNC(=O)c1cc[c]c(C(N)=O)c1 + hydrogen atom ([H])	465
N-H	CCNC(=O)c1cccc(C([NH])=O)c1 + hydrogen atom ([H])	463
C-H	CCNC(=O)c1[c]c(C(N)=O)ccc1 + hydrogen atom ([H])	461

c1n[nH]c2c1NCCC2:

bond	radicals formed	bond dissociation enthalpy (kJ/mol)
C-H	[c]1n[nH]c2c1NCCC2 + hydrogen atom ([H])	491
N-H	C1=N[N]C2=C1NCCC2 + hydrogen atom ([H])	371
N-H	c1n[nH]c2c1[N]CCC2 + hydrogen atom ([H])	349
C-H	[CH]1CCc2[nH]ncc2N1 + hydrogen atom ([H])	380
C-H	[CH]1CNc2cn[nH]c2C1 + hydrogen atom ([H])	420
C-H	[CH]1CCNc2cn[nH]c21 + hydrogen atom ([H])	354

Nc1cscc1Br:

bond	radicals formed	bond dissociation enthalpy (kJ/mol)
C-N	amino radical ([NH2]) + Brc1[c]csc1	448
C-Br	Nc1[c]csc1 + bromine atom ([Br])	356
N-H	[NH]c1cscc1Br + hydrogen atom ([H])	372
C-H	Nc1[c]scc1Br + hydrogen atom ([H])	496
C-H	Nc1cs[c]c1Br + hydrogen atom ([H])	499

CN(C)c1cc2ccc(Br)cc2o1:

bond	radicals formed	bond dissociation enthalpy (kJ/mol)
C-N	methyl radical ([CH3]) + C[N]c1cc2ccc(Br)cc2o1	262
C-N	C[N]C + Brc1ccc2c[c]oc2c1	447
C-Br	CN(C)c1cc2cc[c]cc2o1 + bromine atom ([Br])	345
C-H	[CH2]N(C)c1cc2ccc(Br)cc2o1 + hydrogen atom ([H])	385
C-H	CN(C)c1[c]c2ccc(Br)cc2o1 + hydrogen atom ([H])	505
C-H	CN(C)c1cc2[c]cc(Br)cc2o1 + hydrogen atom ([H])	475
C-H	CN(C)c1cc2c[c]c(Br)cc2o1 + hydrogen atom ([H])	478
C-H	CN(C)c1cc2ccc(Br)[c]c2o1 + hydrogen atom ([H])	485